# Computed interaction energies of C/C=C/CC=O and fluorobenzene, Fc1ccccc1, C···F (isolated molecules, molecules kept rigid in the shapes that they have in contact, zero with the same shapes far apart, machine-learned potential, ±0.1 kcal/mol)

distance (Å): energy (kcal/mol)
- 2.60: -2.8
- 2.80: -4.8
- 3.00: -5.3
- 3.20: -5.0
- 3.40: -4.4
- 3.70: -3.5
- 4.00: -2.7
- 4.50: -1.7
- 5.00: -1.1
- 6.00: -0.5
- 7.00: -0.3
- 9.00: -0.1